## Calculated electron affinities of radicals (isolated molecules, 298.15 K, machine-learned potential, ±0.019 eV)

radical: anion | electron affinity (eV)
CCC1C[N]1: CCC1C[N-]1 | 0.856
[O]C(=O)N1CCCOC1: O=C([O-])N1CCCOC1 | 3.486